Computed conformers (isolated molecules, atoms numbered as in the SMILES, hydrogens last, from a machine-learned potential, ±0.004 eV):

CSC[C@@](C)(C[C@H](/N=C/C1CCC1)NC(C)(C)C)Nc1nnon1

conformer,shape,ΔE (eV)
1,C1-S2-C3-C4 -80°; S2-C3-C4-C5 -174°; C3-C4-C6-C7 90°; C4-C6-C7-N8 -161°; C6-C7-N8-C9 111°; hydrogen bond N19-H···N14 1.90 Å,0.000
2,C1-S2-C3-C4 96°; S2-C3-C4-C5 -58°; C3-C4-C6-C7 -178°; C4-C6-C7-N8 74°; C6-C7-N8-C9 101°; hydrogen bond N19-H···N14 1.98 Å,0.046
3,C1-S2-C3-C4 96°; S2-C3-C4-C5 -178°; C3-C4-C6-C7 -171°; C4-C6-C7-N8 -56°; C6-C7-N8-C9 123°; hydrogen bond N19-H···N8 2.08 Å,0.082
4,C1-S2-C3-C4 177°; S2-C3-C4-C5 -55°; C3-C4-C6-C7 -172°; C4-C6-C7-N8 -55°; C6-C7-N8-C9 125°; hydrogen bond N19-H···N8 2.03 Å,0.112
5,C1-S2-C3-C4 -95°; S2-C3-C4-C5 54°; C3-C4-C6-C7 47°; C4-C6-C7-N8 -180°; C6-C7-N8-C9 110°; hydrogen bond N19-H···N14 2.25 Å,0.158

CSC[C@@](C)(C[C@H](/N=C\C1CCC1)NC(C)(C)C)Nc1nnon1

conformer,shape,ΔE (eV)
1,C1-S2-C3-C4 -172°; S2-C3-C4-C5 -67°; C3-C4-C6-C7 45°; C4-C6-C7-N8 176°; C6-C7-N8-C9 91°; hydrogen bond N19-H···N14 2.16 Å,0.000
2,C1-S2-C3-C4 -86°; S2-C3-C4-C5 -178°; C3-C4-C6-C7 -176°; C4-C6-C7-N8 74°; C6-C7-N8-C9 88°; hydrogen bond N19-H···N14 1.94 Å,0.099
3,C1-S2-C3-C4 -83°; S2-C3-C4-C5 179°; C3-C4-C6-C7 75°; C4-C6-C7-N8 -175°; C6-C7-N8-C9 98°; hydrogen bond N19-H···N14 1.87 Å,0.171
4,C1-S2-C3-C4 100°; S2-C3-C4-C5 -64°; C3-C4-C6-C7 46°; C4-C6-C7-N8 174°; C6-C7-N8-C9 89°; hydrogen bond N19-H···N14 2.23 Å,0.270
5,C1-S2-C3-C4 157°; S2-C3-C4-C5 60°; C3-C4-C6-C7 -45°; C4-C6-C7-N8 75°; C6-C7-N8-C9 93°,0.293

COC(CC(C)=O)(OC)N(C)C

conformer,shape,ΔE (eV)
1,C1-O2-C3-C4 -58°; O2-C3-C4-C5 97°; C3-C4-C5-C6 88°; O2-C3-O8-C9 56°; O2-C3-N10-C11 -174°,0.000
2,C1-O2-C3-C4 -179°; O2-C3-C4-C5 176°; C3-C4-C5-C6 122°; O2-C3-O8-C9 -61°; O2-C3-N10-C11 -171°,0.037
3,C1-O2-C3-C4 -65°; O2-C3-C4-C5 -37°; C3-C4-C5-C6 -64°; O2-C3-O8-C9 -25°; O2-C3-N10-C11 58°,0.058
4,C1-O2-C3-C4 59°; O2-C3-C4-C5 -96°; C3-C4-C5-C6 -89°; O2-C3-O8-C9 -55°; O2-C3-N10-C11 29°,0.118

CN(C)CSSC[N+](=O)[O-]

conformer,shape,ΔE (eV)
1,C1-N2-C4-S5 77°; N2-C4-S5-S6 66°; C4-S5-S6-C7 -81°; S5-S6-C7-N8 95°; S6-C7-N8-O9 -148°,0.000
2,C1-N2-C4-S5 -64°; N2-C4-S5-S6 -91°; C4-S5-S6-C7 -91°; S5-S6-C7-N8 76°; S6-C7-N8-O9 79°,0.021
3,C1-N2-C4-S5 -69°; N2-C4-S5-S6 -69°; C4-S5-S6-C7 81°; S5-S6-C7-N8 70°; S6-C7-N8-O9 78°,0.059
4,C1-N2-C4-S5 -67°; N2-C4-S5-S6 164°; C4-S5-S6-C7 -92°; S5-S6-C7-N8 75°; S6-C7-N8-O9 77°,0.074

C/N=C(/CN)Cc1ccc(F)cc1

conformer,shape,ΔE (eV)
1,N2-C3-C4-N5 8°; C3-C4-N5-H19 65°; N2-C3-C6-C7 -96°; C3-C6-C7-C8 -148°,0.000
2,N2-C3-C4-N5 0°; C3-C4-N5-H19 54°; N2-C3-C6-C7 66°; C3-C6-C7-C8 27°,0.011
3,N2-C3-C4-N5 -1°; C3-C4-N5-H19 -56°; N2-C3-C6-C7 65°; C3-C6-C7-C8 38°,0.011

C/N=C(\CN)Cc1ccc(F)cc1

conformer,shape,ΔE (eV)
1,N2-C3-C4-N5 -177°; C3-C4-N5-H19 -72°; N2-C3-C6-C7 -106°; C3-C6-C7-C8 -127°,0.000
2,N2-C3-C4-N5 -74°; C3-C4-N5-H19 -60°; N2-C3-C6-C7 112°; C3-C6-C7-C8 -71°,0.010
3,N2-C3-C4-N5 111°; C3-C4-N5-H19 -69°; N2-C3-C6-C7 108°; C3-C6-C7-C8 111°,0.029
4,N2-C3-C4-N5 -121°; C3-C4-N5-H19 -171°; N2-C3-C6-C7 -110°; C3-C6-C7-C8 -110°,0.031